## Calculated conformers (isolated molecules, atoms numbered as in the SMILES, hydrogens last, machine-learned potential, ±0.1 kcal/mol)

### NCC=C=CC(=O)O

conformer: shape | ΔE (kcal/mol)
1: H9-N1-C2-C3 55°; N1-C2-C3-C4 -112°; C4-C5-C6-O7 180°; C5-C6-O8-H15 -180° | 0.00
2: H9-N1-C2-C3 -66°; N1-C2-C3-C4 -124°; C4-C5-C6-O7 1°; C5-C6-O8-H15 -180° | 2.13
3: H9-N1-C2-C3 59°; N1-C2-C3-C4 -3°; C4-C5-C6-O7 -176°; C5-C6-O8-H15 2° | 2.49
4: H9-N1-C2-C3 68°; N1-C2-C3-C4 -122°; C4-C5-C6-O7 178°; C5-C6-O8-H15 -1° | 2.97
5: H9-N1-C2-C3 -59°; N1-C2-C3-C4 119°; C4-C5-C6-O7 177°; C5-C6-O8-H15 -2° | 3.24

### C[C@@H]1SC[C@@H](CO)S1

1: C4-C5-C6-O7 176°; C5-C6-O7-H18 -62° | 0.00
2: C4-C5-C6-O7 -65°; C5-C6-O7-H18 174° | 0.32
3: C4-C5-C6-O7 -64°; C5-C6-O7-H18 94° | 0.95
4: C4-C5-C6-O7 66°; C5-C6-O7-H18 -51° | 1.55
5: C4-C5-C6-O7 -173°; C5-C6-O7-H18 -59° | 2.09

### CC#C/C(C)=C\CCO

1: C4-C6-C7-C8 103°; C6-C7-C8-O9 -66°; C7-C8-O9-H21 44° | 0.00
2: C4-C6-C7-C8 87°; C6-C7-C8-O9 60°; C7-C8-O9-H21 -67° | 0.95
3: C4-C6-C7-C8 96°; C6-C7-C8-O9 60°; C7-C8-O9-H21 -68° | 0.98
4: C4-C6-C7-C8 -98°; C6-C7-C8-O9 -60°; C7-C8-O9-H21 68° | 0.99
5: C4-C6-C7-C8 116°; C6-C7-C8-O9 63°; C7-C8-O9-H21 -176° | 1.05

### CC(C)(C)C[C@@](N)(O)S

1: C1-C2-C5-C6 -61°; C2-C5-C6-N7 -174°; C5-C6-N7-H21 52°; C5-C6-O8-H23 -168°; C5-C6-S9-H24 158° | 0.00
2: C1-C2-C5-C6 -51°; C2-C5-C6-N7 -60°; C5-C6-N7-H21 65°; C5-C6-O8-H23 170°; C5-C6-S9-H24 -73° | 0.55
3: C1-C2-C5-C6 -51°; C2-C5-C6-N7 -54°; C5-C6-N7-H21 67°; C5-C6-O8-H23 175°; C5-C6-S9-H24 -44° | 0.84
4: C1-C2-C5-C6 -166°; C2-C5-C6-N7 -48°; C5-C6-N7-H21 -64°; C5-C6-O8-H23 -173°; C5-C6-S9-H24 176° | 1.06
5: C1-C2-C5-C6 174°; C2-C5-C6-N7 48°; C5-C6-N7-H21 -73°; C5-C6-O8-H23 -173°; C5-C6-S9-H24 180° | 1.68

### C=C[C@@H](OC/C=C/C(F)F)C(C)=O

1: C1-C2-C3-O4 -10°; C2-C3-O4-C5 -82°; C3-O4-C5-C6 170°; O4-C5-C6-C7 -4°; C6-C7-C8-F9 -125° | 0.00
2: C1-C2-C3-O4 -11°; C2-C3-O4-C5 -82°; C3-O4-C5-C6 173°; O4-C5-C6-C7 125°; C6-C7-C8-F9 123° | 0.57
3: C1-C2-C3-O4 -2°; C2-C3-O4-C5 -164°; C3-O4-C5-C6 74°; O4-C5-C6-C7 -123°; C6-C7-C8-F9 125° | 0.79
4: C1-C2-C3-O4 -2°; C2-C3-O4-C5 -152°; C3-O4-C5-C6 -69°; O4-C5-C6-C7 106°; C6-C7-C8-F9 -10° | 0.83
5: C1-C2-C3-O4 134°; C2-C3-O4-C5 -70°; C3-O4-C5-C6 176°; O4-C5-C6-C7 -3°; C6-C7-C8-F9 123° | 0.85

### C=C[C@@H](OC/C=C\C(F)F)C(C)=O

1: C1-C2-C3-O4 -10°; C2-C3-O4-C5 -83°; C3-O4-C5-C6 179°; O4-C5-C6-C7 -7°; C6-C7-C8-F9 101° | 0.00
2: C1-C2-C3-O4 -12°; C2-C3-O4-C5 -80°; C3-O4-C5-C6 175°; O4-C5-C6-C7 -125°; C6-C7-C8-F9 131° | 0.47
3: C1-C2-C3-O4 123°; C2-C3-O4-C5 -77°; C3-O4-C5-C6 -80°; O4-C5-C6-C7 -15°; C6-C7-C8-F9 99° | 0.84
4: C1-C2-C3-O4 -2°; C2-C3-O4-C5 -153°; C3-O4-C5-C6 -77°; O4-C5-C6-C7 105°; C6-C7-C8-F9 25° | 1.24
5: C1-C2-C3-O4 131°; C2-C3-O4-C5 -172°; C3-O4-C5-C6 76°; O4-C5-C6-C7 17°; C6-C7-C8-F9 132° | 1.35